## Computed torsional profiles (gas phase, the rest relaxed at each angle, atoms numbered as in the SMILES, hydrogens last, ±0.004 eV)

### C1CC([C@@H]2CO2)=NN1

{"c2_c3_c4_c5_angle_degrees": 0, "torsional_energy_ev": 0.065}
{"c2_c3_c4_c5_angle_degrees": 30, "torsional_energy_ev": 0.000}
{"c2_c3_c4_c5_angle_degrees": 60, "torsional_energy_ev": 0.035}
{"c2_c3_c4_c5_angle_degrees": 90, "torsional_energy_ev": 0.109}
{"c2_c3_c4_c5_angle_degrees": 120, "torsional_energy_ev": 0.096}
{"c2_c3_c4_c5_angle_degrees": 150, "torsional_energy_ev": 0.071}
{"c2_c3_c4_c5_angle_degrees": 180, "torsional_energy_ev": 0.097}
{"c2_c3_c4_c5_angle_degrees": 210, "torsional_energy_ev": 0.127}
{"c2_c3_c4_c5_angle_degrees": 240, "torsional_energy_ev": 0.137}
{"c2_c3_c4_c5_angle_degrees": 270, "torsional_energy_ev": 0.168}
{"c2_c3_c4_c5_angle_degrees": 300, "torsional_energy_ev": 0.227}
{"c2_c3_c4_c5_angle_degrees": 330, "torsional_energy_ev": 0.188}

### O=C(O)/C=C/F

{"o1_c2_c4_c5_angle_degrees": 0, "torsional_energy_ev": 0.000}
{"o1_c2_c4_c5_angle_degrees": 30, "torsional_energy_ev": 0.052}
{"o1_c2_c4_c5_angle_degrees": 60, "torsional_energy_ev": 0.191}
{"o1_c2_c4_c5_angle_degrees": 90, "torsional_energy_ev": 0.300}
{"o1_c2_c4_c5_angle_degrees": 120, "torsional_energy_ev": 0.192}
{"o1_c2_c4_c5_angle_degrees": 150, "torsional_energy_ev": 0.055}
{"o1_c2_c4_c5_angle_degrees": 180, "torsional_energy_ev": 0.008}
{"o1_c2_c4_c5_angle_degrees": 210, "torsional_energy_ev": 0.055}
{"o1_c2_c4_c5_angle_degrees": 240, "torsional_energy_ev": 0.192}
{"o1_c2_c4_c5_angle_degrees": 270, "torsional_energy_ev": 0.300}
{"o1_c2_c4_c5_angle_degrees": 300, "torsional_energy_ev": 0.191}
{"o1_c2_c4_c5_angle_degrees": 330, "torsional_energy_ev": 0.052}